## Reaction energies (computed, gas phase, 298.15 K, ±3 kJ/mol)

reaction	type	heat of reaction (kJ/mol)	ΔG (kJ/mol)	log10 K
O=[N+]([O-])c1cc(Br)cc2c1CC2 + water, O → Brc1ccc2c(c1)CC2 + nitric acid, O[N+](=O)[O-]	reverse of the nitration of the aromatic ring with nitric acid	124	119	-20.8
Clc1cccc(CSc2cncnc2)c1 + hydrogen bromide, Br → Brc1cccc(CSc2cncnc2)c1 + hydrogen chloride, Cl	reverse of the exchange of bromine for chlorine	-5	-4	0.7
Clc1cnc2c(c1Br)CSCC2 + hydrogen chloride, Cl → Brc1ccnc2c1CSCC2 + chlorine, ClCl	reverse of the chlorination of the aromatic ring	111	109	-19.0
O=[N+]([O-])c1cc(Br)cnn1 + water, O → Brc1ccnnc1 + nitric acid, O[N+](=O)[O-]	reverse of the nitration of the aromatic ring with nitric acid	101	95	-16.7
Clc1ccnnn1 + hydrogen bromide, Br → Brc1ccnnn1 + hydrogen chloride, Cl	reverse of the exchange of bromine for chlorine	-2	-2	0.4
O=[N+]([O-])c1cc(Br)ns1 + water, O → Brc1ccsn1 + nitric acid, O[N+](=O)[O-]	reverse of the nitration of the aromatic ring with nitric acid	91	86	-15.1